**Reaction enthalpies from bond strengths (calculated, isolated molecules, 298.15 K, bond dissociation enthalpies in kJ/mol, machine-learned potential, ±2 kJ/mol)**

NCc1cc(CO)on1 + O (water) → OO (hydrogen peroxide) + Cc1cc(CN)no1
Broken: O-C in NCc1cc(CO)on1 334.3, O-H in O (water) 496.4
Formed: O-O in OO (hydrogen peroxide) 209.5, C-H in Cc1cc(CN)no1 376.7
ΔH = 830.7 - 586.2 = 244.5 kJ/mol